Reaction thermochemistry (calculated, isolated molecules, 298.15 K, machine-learned potential, ±0.8 kcal/mol)

reaction	heat of reaction (kcal/mol)	ΔG (kcal/mol)
CC(C)(C)c1nc(C#N)c[nH]1 + O[N+](=O)[O-] (nitric acid) -> CC(C)(C)c1nc(C#N)c([N+](=O)[O-])[nH]1 + O (water)	-23.9	-22.5
CC(C)(C)c1nc(C#N)c[nH]1 + ClCl (chlorine) -> CC(C)(C)c1nc(C#N)c(Cl)[nH]1 + Cl (hydrogen chloride)	-25.1	-24.6
CC(C)(C)c1nc(C#N)c[nH]1 + C (methane) -> CC (ethane) + CC(C)c1nc(C#N)c[nH]1	5.0	3.5
CC(C)(C)c1nc(C#N)c[nH]1 + ClCl (chlorine) -> CC(C)(CCl)c1nc(C#N)c[nH]1 + Cl (hydrogen chloride)	-29.5	-28.6
CC(C)(C)c1nc(C(F)(F)F)c[nH]1 + O[N+](=O)[O-] (nitric acid) -> CC(C)(C)c1nc(C(F)(F)F)c([N+](=O)[O-])[nH]1 + O (water)	-23.5	-21.6
CC(C)(C)c1nc(C(F)(F)F)c[nH]1 + C (methane) -> CC(C)C (isobutane) + Cc1nc(C(F)(F)F)c[nH]1	4.4	1.7
CC(C)(C)c1nc(C(F)(F)F)c[nH]1 + ClCl (chlorine) -> CC(C)(C)c1nc(C(F)(F)F)c(Cl)[nH]1 + Cl (hydrogen chloride)	-24.0	-23.4
CC(C)(C)c1nc(C(F)(F)F)c[nH]1 + ClCl (chlorine) -> CC(C)(CCl)c1nc(C(F)(F)F)c[nH]1 + Cl (hydrogen chloride)	-29.5	-28.5